Calculated proton affinities of CC(=O)CON=O (isolated molecules, 298.15 K, from a machine-learned potential, ±0.019 eV):

ion formed	atom	proton affinity (eV)
CC(=[OH+])CON=O	O	8.544